# Isomers of C8H10O2S (computed, isolated molecules, 298.15 K, machine-learned potential, ±0.02 eV)

isomer                        ΔH relative to the lowest isomer listed (eV)
CC[C@@H](C(=O)O)c1cccs1       0.000
OCCc1ccc(S)c(O)c1             0.442
CCc1ccc(OC(C)=O)s1            0.562
CS(=O)(=O)Cc1ccccc1           0.619
CC(=O)Cc1ccc(CO)s1            0.850
CSc1cccc(OCO)c1               0.882
O=C[C@@H](CO)Cc1cccs1         1.081
COCCC(=O)c1cccs1              1.203
C[S@@](=O)c1ccc(CO)cc1        1.428
C=C/C=C/S[C@@H](C=C)C(=O)O    1.724
C#CCCSC(=O)C[C@@H]1CO1        3.381
CC#C[C@@H]1C=C(S(C)(=O)=O)C1  3.955